Bond lengths and angles, calculated (gas phase, atoms numbered as in the SMILES, hydrogens last):

**NC[C@]1(C(=O)OC(N)=O)CS1**

| bond | length (Å) |
| --- | --- |
| N1-C2 | 1.447 |
| C2-C3 | 1.521 |
| C3-C4 | 1.497 |
| C4=O5 | 1.208 |
| C4-O6 | 1.349 |
| O6-C7 | 1.408 |
| C7-N8 | 1.342 |
| C7=O9 | 1.194 |
| C3-C10 | 1.485 |
| C10-S11 | 1.807 |
| S11-C3 | 1.821 |

| angle | value (degrees) |
| --- | --- |
| N1-C2-C3 | 116.6 |
| C2-C3-C4 | 114.6 |
| C2-C3-C10 | 119.3 |
| C2-C3-S11 | 115.8 |
| C4-C3-C10 | 118.6 |
| C4-C3-S11 | 113.8 |
| C10-C3-S11 | 65.3 |
| C3-C4-O5 | 122.4 |
| C3-C4-O6 | 112.0 |
| O5-C4-O6 | 125.6 |
| C4-O6-C7 | 126.3 |
| O6-C7-N8 | 115.8 |
| O6-C7-O9 | 116.7 |
| N8-C7-O9 | 127.5 |

**NC[C@]1(C(=O)c2csnc2C(N)=O)CCN(B(O)O)C1**

| bond | length (Å) |
| --- | --- |
| N1-C2 | 1.468 |
| C2-C3 | 1.526 |
| C3-C4 | 1.530 |
| C4=O5 | 1.211 |
| C4-C6 | 1.503 |
| C6:C7 | 1.369 |
| C7:S8 | 1.697 |
| S8:N9 | 1.636 |
| N9:C10 | 1.323 |
| C10-C11 | 1.493 |
| C11-N12 | 1.348 |
| C11=O13 | 1.218 |
| C3-C14 | 1.545 |
| C14-C15 | 1.542 |
| C15-N16 | 1.460 |
| N16-B17 | 1.403 |
| B17-O18 | 1.380 |
| B17-O19 | 1.382 |
| N16-C20 | 1.446 |
| C20-C3 | 1.532 |
| C10:C6 | 1.419 |

| angle | value (degrees) |
| --- | --- |
| N1-C2-C3 | 110.5 |
| C2-C3-C4 | 106.8 |
| C2-C3-C14 | 111.8 |
| C2-C3-C20 | 113.5 |
| C4-C3-C14 | 109.9 |
| C4-C3-C20 | 113.0 |
| C14-C3-C20 | 101.8 |
| C3-C4-O5 | 120.5 |
| C3-C4-C6 | 120.3 |
| O5-C4-C6 | 118.9 |
| C4-C6-C7 | 123.4 |
| C4-C6-C10 | 126.9 |
| C7-C6-C10 | 109.5 |
| C6-C7-S8 | 109.3 |

**NC[C@]1(C(=O)c2ncnc3cnccc23)CCCO1**

| bond | length (Å) |
| --- | --- |
| N1-C2 | 1.459 |
| C2-C3 | 1.517 |
| C3-C4 | 1.535 |
| C4=O5 | 1.209 |
| C4-C6 | 1.508 |
| C6:N7 | 1.314 |
| N7:C8 | 1.362 |
| C8:N9 | 1.307 |
| N9:C10 | 1.362 |
| C10:C11 | 1.419 |
| C11:N12 | 1.310 |
| N12:C13 | 1.363 |
| C13:C14 | 1.370 |
| C14:C15 | 1.413 |
| C3-C16 | 1.549 |
| C16-C17 | 1.532 |
| C17-C18 | 1.519 |
| C18-O19 | 1.424 |
| O19-C3 | 1.420 |
| C15:C6 | 1.424 |
| C15:C10 | 1.405 |

| angle | value (degrees) |
| --- | --- |
| N1-C2-C3 | 107.8 |
| C2-C3-C4 | 109.8 |
| C2-C3-C16 | 114.4 |
| C2-C3-O19 | 106.9 |
| C4-C3-C16 | 111.0 |
| C4-C3-O19 | 108.0 |
| C16-C3-O19 | 106.5 |
| C3-C4-O5 | 122.1 |
| C3-C4-C6 | 118.3 |
| O5-C4-C6 | 119.5 |
| C4-C6-N7 | 116.7 |
| C4-C6-C15 | 121.4 |
| N7-C6-C15 | 121.9 |
| C6-N7-C8 | 117.1 |

**NC[C@@]1(C(F)F)NC[C@H](Cl)CN1**

| bond | length (Å) |
| --- | --- |
| N1-C2 | 1.456 |
| C2-C3 | 1.530 |
| C3-C4 | 1.529 |
| C4-F5 | 1.365 |
| C4-F6 | 1.360 |
| C3-N7 | 1.465 |
| N7-C8 | 1.458 |
| C8-C9 | 1.526 |
| C9-Cl10 | 1.795 |
| C9-C11 | 1.535 |
| C11-N12 | 1.458 |
| N12-C3 | 1.457 |

| angle | value (degrees) |
| --- | --- |
| N1-C2-C3 | 110.3 |
| C2-C3-C4 | 108.4 |
| C2-C3-N7 | 107.8 |
| C2-C3-N12 | 109.5 |
| C4-C3-N7 | 112.6 |
| C4-C3-N12 | 107.5 |
| N7-C3-N12 | 111.0 |
| C3-C4-F5 | 110.5 |
| C3-C4-F6 | 108.8 |
| F5-C4-F6 | 106.6 |
| C3-N7-C8 | 113.3 |
| N7-C8-C9 | 106.8 |
| C8-C9-Cl10 | 108.8 |
| C8-C9-C11 | 109.7 |

**NC[C@@]1(C(F)F)NC[C@@H](Cl)CN1**

| bond | length (Å) |
| --- | --- |
| N1-C2 | 1.455 |
| C2-C3 | 1.533 |
| C3-C4 | 1.528 |
| C4-F5 | 1.364 |
| C4-F6 | 1.361 |
| C3-N7 | 1.463 |
| N7-C8 | 1.458 |
| C8-C9 | 1.515 |
| C9-Cl10 | 1.796 |
| C9-C11 | 1.520 |
| C11-N12 | 1.455 |
| N12-C3 | 1.447 |

| angle | value (degrees) |
| --- | --- |
| N1-C2-C3 | 108.8 |
| C2-C3-C4 | 107.3 |
| C2-C3-N7 | 106.7 |
| C2-C3-N12 | 107.7 |
| C4-C3-N7 | 113.2 |
| C4-C3-N12 | 108.2 |
| N7-C3-N12 | 113.4 |
| C3-C4-F5 | 109.8 |
| C3-C4-F6 | 111.7 |
| F5-C4-F6 | 106.1 |
| C3-N7-C8 | 116.8 |
| N7-C8-C9 | 110.1 |
| C8-C9-Cl10 | 110.6 |
| C8-C9-C11 | 109.6 |

**NC[C@]1(C(N)=O)CO[C@H]2[C@@H](C1)[C@H]2S(N)(=O)=O**

| bond | length (Å) |
| --- | --- |
| N1-C2 | 1.465 |
| C2-C3 | 1.544 |
| C3-C4 | 1.532 |
| C4-N5 | 1.351 |
| C4=O6 | 1.221 |
| C3-C7 | 1.524 |
| C7-O8 | 1.434 |
| O8-C9 | 1.390 |
| C9-C10 | 1.494 |
| C10-C11 | 1.522 |
| C10-C12 | 1.520 |
| C12-S13 | 1.753 |
| S13-N14 | 1.639 |
| S13=O15 | 1.433 |
| S13=O16 | 1.426 |
| C11-C3 | 1.563 |
| C12-C9 | 1.500 |

| angle | value (degrees) |
| --- | --- |
| N1-C2-C3 | 113.5 |
| C2-C3-C4 | 110.1 |
| C2-C3-C7 | 106.9 |
| C2-C3-C11 | 114.0 |
| C4-C3-C7 | 108.1 |
| C4-C3-C11 | 107.1 |
| C7-C3-C11 | 110.5 |
| C3-C4-N5 | 114.4 |
| C3-C4-O6 | 122.3 |
| N5-C4-O6 | 123.3 |
| C3-C7-O8 | 109.6 |
| C7-O8-C9 | 109.2 |
| O8-C9-C10 | 115.0 |
| O8-C9-C12 | 116.9 |